Tautomeric equilibria (computed, gas phase, 298.15 K, ±1.4 kJ/mol)

| tautomer A | tautomer B | ΔH (A to B) (kJ/mol) | ΔG (A to B) (kJ/mol) | B at equilibrium (%) |
| --- | --- | --- | --- | --- |
| CSCC=C(O)O | CSCCC(=O)O | -88.3 | -90.8 | >99 |